**Calculated proton affinities (isolated molecules, 298.15 K, ±2 kJ/mol)**

C1=C(c2cccs2)CC1C1CO1:

| ion formed | atom | proton affinity (kJ/mol) |
| --- | --- | --- |
| C1=C(c2cccs2)CC1C1C[OH+]1 | O | 840 |

C1=C(c2ccncc2)CC1:

| ion formed | atom | proton affinity (kJ/mol) |
| --- | --- | --- |
| C1=C(c2cc[nH+]cc2)CC1 | N | 959 |

C1=CC(C2CO2)C1:

| ion formed | atom | proton affinity (kJ/mol) |
| --- | --- | --- |
| C1=CC(C2C[OH+]2)C1 | O | 826 |

C1=CC(Oc2ccccc2)C1:

| ion formed | atom | proton affinity (kJ/mol) |
| --- | --- | --- |
| C1=CC([OH+]c2ccccc2)C1 | O | 811 |